Computed isomers (gas phase, 298.15 K)

C5H9F2NS (±0.19 kcal/mol):

| isomer | relative enthalpy (kcal/mol) |
| --- | --- |
| FC(F)[C@H]1C[C@H](S)CN1 | 0.0 |
| FC(F)[C@H]1C[C@@H](S)CN1 | 0.1 |

C14H16O2 (±0.3 kcal/mol):

| isomer | relative enthalpy (kcal/mol) |
| --- | --- |
| CC(=O)Oc1cccc(/C=C/C2CCC2)c1 | 0.0 |
| CC(=O)Oc1cccc(/C=C\C2CCC2)c1 | 1.6 |

C7H17N3 (±0.2 kcal/mol):

| isomer | relative enthalpy (kcal/mol) |
| --- | --- |
| CN(C)[C@H]1CCC[C@@H](N)N1 | 0.0 |
| CN(C)[C@H]1CCC[C@H](N)N1 | 1.7 |

C13H12FNOS (±0.7 kcal/mol):

| isomer | relative enthalpy (kcal/mol) |
| --- | --- |
| CCc1c(F)cc2c(N)cccc2c1SC=O | 0.0 |
| O=C(Cc1cccs1)NCc1ccc(F)cc1 | 0.7 |
| O=CN(Cc1ccc(F)cc1)Cc1cccs1 | 9.4 |
| N=C(Cc1ccc(F)cc1)OCc1cccs1 | 17.9 |

C11H10N2O (±0.2 kcal/mol):

| isomer | relative enthalpy (kcal/mol) |
| --- | --- |
| N#Cc1ccc([C@H]2C[N@]2[C@@H]2CO2)cc1 | 0.0 |
| N#Cc1ccc([C@H]2C[N@]2[C@H]2CO2)cc1 | 2.8 |
| N#Cc1ccc([C@H]2C[N@@]2[C@@H]2CO2)cc1 | 5.5 |
| N#Cc1ccc([C@H]2C[N@@]2[C@H]2CO2)cc1 | 6.6 |

C10H18OSi (±0.2 kcal/mol):

| isomer | relative enthalpy (kcal/mol) |
| --- | --- |
| C=C/C=C/[C@H](OC=C)[Si](C)(C)C | 0.0 |
| C=C/C=C\[C@H](OC=C)[Si](C)(C)C | 0.6 |